Computed deprotonation enthalpies of CC(C)(C)C1CCN(N)C1 (gas phase, 298.15 K, machine-learned potential, ±0.5 kcal/mol)

ion formed: atom; deprotonation enthalpy (kcal/mol)
CC(C)(C)C1CCN([NH-])C1: N; 390.8